Computed geometry and vibrations (isolated molecules, Å, at the energy minimum)

**C[Si](C)(C)[C@@H]([C@@H]1CCCCC[C@H]1Cl)n1ccnc1, C14H25ClN2Si**

Vibrational wavenumbers, cm⁻¹: 34, 46, 49, 71, 85, 91, 111, 118, 142, 147, 168, 176, 185, 191, 196, 222, 230, 240, 262, 275, 301, 337, 368, 386, 432, 483, 544, 606, 639, 654, 672, 683, 689, 703, 710, 722, 735, 756, 766, 776, 803, 817, 822, 853, 855, 864, 868, 872, 885, 915, 926, 962, 970, 1026, 1036, 1045, 1069, 1095, 1119, 1141, 1155, 1160, 1187, 1213, 1234, 1238, 1247, 1261, 1273, 1291, 1294, 1298, 1301, 1308, 1325, 1348, 1365, 1370, 1379, 1384, 1398, 1405, 1410, 1411, 1430, 1456, 1458, 1460, 1469, 1470, 1476, 1485, 1490, 1498, 1504, 1514, 1530, 1534, 3020, 3024, 3026, 3028, 3029, 3034, 3037, 3042, 3048, 3049, 3070, 3073, 3081, 3089, 3097, 3103, 3107, 3108, 3109, 3116, 3117, 3125, 3244, 3254, 3277
Zero-point energy: 233.4 kcal/mol
Entropy at 298.15 K (vibrations below 60 cm^-1 counted as 60): 618.9 J/(mol K)
Rotational constants (GHz): 0.444, 0.289, 0.222

43
C[Si](C)(C)[C@@H]([C@@H]1CCCCC[C@H]1Cl)n1ccnc1
C -2.735 -0.453 1.025
H 1.277 2.524 3.237
C -0.377 2.129 0.185
H 3.410 0.432 0.745
H -1.451 2.125 0.020
C -1.306 -3.245 -0.541
H -0.176 -0.538 1.028
C -0.123 2.216 1.685
N -1.902 -0.274 -0.032
H 2.784 2.905 0.688
Si 0.050 -2.021 -0.909
N -4.003 -0.338 0.696
H 1.222 3.834 2.088
C 1.650 -2.687 -0.204
C -3.991 -0.069 -0.650
C -0.443 -0.391 -0.023
C 0.209 0.909 -0.538
C -2.705 -0.029 -1.120
H 0.960 -1.001 -2.997
H 1.815 -3.698 -0.583
H 2.130 1.672 -1.073
H 2.524 -2.091 -0.460
H -2.270 -2.908 -0.922
C 1.227 2.748 2.170
Cl 0.169 3.638 -0.640
H -0.747 -1.414 -3.181
H -1.410 -3.406 0.533
H -2.357 -0.668 2.011
C 2.492 2.217 1.483
H -0.081 1.018 -1.587
C 2.398 0.820 0.869
H 0.476 -2.676 -3.243
H -2.300 0.161 -2.098
H 3.303 2.233 2.213
C 0.200 -1.742 -2.750
H 1.597 -2.754 0.884
H 2.032 -0.066 -1.062
H -0.902 2.844 2.119
C 1.733 0.825 -0.509
H -1.077 -4.209 -0.998
H -4.902 0.084 -1.201
H -0.292 1.216 2.091
H 1.896 0.128 1.552

**C[Si](C)(C)[C@@H]([C@H]1CCCCC[C@@H]1Cl)n1ccnc1, C14H25ClN2Si**

Vibrational wavenumbers, cm⁻¹: 6, 35, 46, 54, 81, 89, 106, 144, 151, 157, 168, 176, 190, 197, 211, 231, 241, 248, 255, 281, 317, 341, 363, 388, 425, 488, 534, 612, 630, 653, 659, 675, 681, 694, 701, 710, 739, 764, 771, 790, 824, 830, 831, 854, 861, 867, 872, 882, 896, 914, 937, 963, 982, 1024, 1041, 1053, 1066, 1098, 1120, 1137, 1142, 1149, 1185, 1202, 1222, 1249, 1258, 1263, 1272, 1290, 1291, 1297, 1300, 1309, 1316, 1323, 1342, 1375, 1379, 1385, 1393, 1398, 1405, 1413, 1436, 1458, 1459, 1460, 1470, 1472, 1478, 1485, 1492, 1496, 1503, 1511, 1527, 1537, 3011, 3016, 3017, 3026, 3026, 3028, 3028, 3034, 3034, 3043, 3064, 3071, 3080, 3087, 3095, 3097, 3105, 3108, 3110, 3111, 3113, 3123, 3242, 3256, 3288
Zero-point energy: 233.3 kcal/mol
Entropy at 298.15 K (vibrations below 60 cm^-1 counted as 60): 616.6 J/(mol K)
Rotational constants (GHz): 0.413, 0.277, 0.240

43
C[Si](C)(C)[C@@H]([C@H]1CCCCC[C@@H]1Cl)n1ccnc1
C -3.669 1.339 0.298
C 0.577 0.176 0.498
H 0.155 0.794 -1.515
C 3.011 1.778 1.316
Cl 1.075 -0.419 3.095
H 3.769 2.349 1.854
H -1.078 -2.169 -3.383
N -3.778 0.800 1.556
C -0.913 -1.332 -2.701
H -3.216 -2.342 -0.597
H -1.751 -0.646 -2.824
H 3.307 0.728 1.397
H 1.635 -2.507 -1.092
C -2.336 -2.987 -0.582
C 0.701 1.184 -0.656
H -2.459 -0.547 2.554
H 0.670 -3.925 -1.486
H -2.487 -3.779 -1.316
H -0.319 1.205 2.168
C -0.681 -0.707 0.428
C 2.149 1.413 -1.092
C -2.532 0.891 -0.320
N -1.917 0.055 0.584
H 1.426 -0.509 0.422
H 2.152 1.905 -2.066
H -2.280 -3.450 0.404
H 2.613 0.433 -1.243
H -0.644 -1.350 1.316
C 0.667 0.852 1.869
H 1.192 2.890 1.576
C 1.661 1.997 1.998
Si -0.796 -2.008 -0.961
C 0.737 -3.064 -0.819
C 3.012 2.235 -0.140
H 0.872 -3.439 0.196
H -0.001 -0.827 -3.020
H 2.676 3.276 -0.166
C -2.714 0.041 1.688
H 4.036 2.235 -0.519
H -2.117 1.092 -1.290
H -4.410 2.015 -0.091
H 0.216 2.130 -0.399
H 1.792 2.195 3.061

**C[Si](C)(C)[C@@H]([C@H]1CCCCC[C@H]1Cl)n1ccnc1, C14H25ClN2Si**

Vibrational wavenumbers, cm⁻¹: 41, 50, 53, 72, 90, 100, 101, 147, 149, 165, 171, 175, 197, 199, 206, 230, 240, 241, 269, 303, 320, 348, 355, 385, 401, 484, 544, 579, 622, 654, 670, 674, 681, 690, 703, 713, 733, 761, 782, 793, 799, 826, 830, 855, 863, 866, 870, 875, 903, 913, 920, 972, 992, 1027, 1044, 1066, 1090, 1098, 1102, 1131, 1138, 1142, 1178, 1200, 1225, 1239, 1244, 1262, 1270, 1290, 1294, 1297, 1302, 1309, 1318, 1347, 1354, 1370, 1377, 1379, 1387, 1395, 1399, 1410, 1431, 1454, 1456, 1459, 1469, 1471, 1475, 1489, 1494, 1495, 1504, 1511, 1530, 1534, 3005, 3016, 3019, 3026, 3026, 3028, 3030, 3039, 3049, 3050, 3067, 3073, 3078, 3079, 3092, 3100, 3103, 3107, 3109, 3114, 3116, 3125, 3246, 3254, 3278
Zero-point energy: 233.4 kcal/mol
Entropy at 298.15 K (vibrations below 60 cm^-1 counted as 60): 612.7 J/(mol K)
Rotational constants (GHz): 0.427, 0.301, 0.225

43
C[Si](C)(C)[C@@H]([C@H]1CCCCC[C@H]1Cl)n1ccnc1
H 2.178 -2.811 1.039
Si 0.300 2.279 0.327
H 0.427 3.788 -1.633
C 0.249 -2.847 1.970
H -1.252 3.451 -1.216
H 0.295 1.212 -3.497
H -0.310 4.594 -0.251
H -1.670 -2.445 -0.226
C -0.264 3.652 -0.800
Cl 3.073 -0.449 0.221
N -0.747 0.752 -1.699
N -1.832 1.099 -3.611
C 0.365 0.689 -0.751
H 0.561 -4.375 0.517
C -2.734 0.825 -2.615
H -0.981 2.939 2.326
H -0.915 -3.660 -1.230
H 1.271 0.735 -1.361
C -0.715 -2.936 -0.438
H 2.730 2.771 0.260
C -0.250 -3.697 0.801
H -3.793 0.790 -2.806
H 1.900 3.717 1.496
C 0.250 -1.871 -0.961
H -0.662 1.211 2.373
H -1.938 1.849 1.332
H -0.110 -1.537 -1.934
C 1.475 -0.790 0.993
C 0.340 -0.664 -0.017
C -0.934 2.037 1.714
H 1.372 -0.009 1.746
H -2.449 0.364 -0.445
H -0.568 -0.662 0.597
H -1.071 -4.328 1.144
H 1.246 -2.291 -1.125
C 1.967 2.727 1.038
H -0.511 -2.123 2.280
C 1.582 -2.153 1.674
H 0.399 -3.508 2.825
C -2.087 0.611 -1.426
H 2.317 2.031 1.799
C -0.657 1.047 -3.021
H 2.155 -2.016 2.591

**O=C(Cc1ccc(CBr)cc1)c1ccccc1, C15H13BrO**

Vibrational wavenumbers, cm⁻¹: 15, 18, 38, 43, 60, 106, 148, 153, 207, 268, 320, 361, 388, 408, 411, 423, 455, 476, 534, 592, 624, 629, 650, 689, 701, 724, 759, 767, 825, 839, 854, 862, 874, 887, 945, 958, 970, 990, 998, 1015, 1017, 1040, 1043, 1064, 1104, 1117, 1147, 1173, 1176, 1199, 1204, 1221, 1232, 1263, 1296, 1304, 1332, 1341, 1352, 1358, 1454, 1481, 1485, 1490, 1530, 1554, 1623, 1630, 1648, 1662, 1734, 3062, 3109, 3116, 3166, 3174, 3178, 3184, 3184, 3189, 3194, 3203, 3211, 3214
Zero-point energy: 149.3 kcal/mol
Entropy at 298.15 K (vibrations below 60 cm^-1 counted as 60): 526.4 J/(mol K)
Rotational constants (GHz): 0.582, 0.169, 0.146

30
O=C(Cc1ccc(CBr)cc1)c1ccccc1
H -2.616 1.516 4.260
C -2.924 1.384 3.229
C 0.868 -1.321 -3.084
H -3.683 2.114 2.969
C 1.341 -2.921 -0.857
H 1.825 2.458 -0.711
H 1.542 0.696 2.163
C 0.392 1.412 0.499
C 1.555 1.431 -0.466
C 1.151 -0.728 -1.851
O 0.918 1.440 -2.750
C 0.829 -2.702 -3.202
Br -3.850 -0.346 3.194
H -0.360 0.678 3.729
C 1.386 -1.536 -0.738
C -1.774 1.399 2.285
H 1.519 -3.541 0.009
C -0.876 1.814 0.079
C -1.946 1.806 0.963
H -2.927 2.115 0.624
C -0.508 1.000 2.706
H 1.034 -4.580 -2.180
H 2.420 0.947 -0.013
H 1.588 -1.094 0.227
C 1.066 -3.504 -2.088
C 0.563 1.006 1.821
C 1.193 0.762 -1.780
H 0.613 -3.156 -4.159
H -1.023 2.134 -0.944
H 0.686 -0.680 -3.934